# Enthalpies of isomers, calculated (gas phase, 298.15 K)

## C13H10N2O2 (±3 kJ/mol)

isomer	enthalpy above the lowest of these (kJ/mol)
Nc1ccc(-c2cc(-c3ccco3)on2)cc1	97
C=Cc1cccnc1C(=O)Oc1ccccn1	0
Cc1cc2conc2nc1Oc1ccccc1	102

## C7H12BrNO2 (±2 kJ/mol)

isomer	enthalpy above the lowest of these (kJ/mol)
CC(=O)CCN(C)C(=O)CBr	44
COC(=O)N1CCC(Br)CC1	0

## C17H30 (±1.1 kJ/mol)

isomer	enthalpy above the lowest of these (kJ/mol)
C1CCC[C@@H]2[C@H](CC1)CC[C@@H]1CCCCC[C@@H]12	20
C1CCC[C@@H]2[C@@H](CC1)CC[C@@H]1CCCCC[C@H]12	5
C1CCC[C@@H]2[C@@H](CC1)CC[C@@H]1CCCCC[C@@H]12	19
C1CCC[C@@H]2[C@@H](CC1)CC[C@H]1CCCCC[C@H]12	0

## C7H14F2Si (±1.9 kJ/mol)

isomer	enthalpy above the lowest of these (kJ/mol)
C/C(=C\C(F)F)[Si](C)(C)C	6
C[Si](C)(C)/C=C/CC(F)F	0
C[Si](C)(C)[C@@H]1C[C@H]1C(F)F	20